Tautomeric equilibria, computed (isolated molecules, 298.15 K, from a machine-learned potential, ±2 kJ/mol)

tautomer A,tautomer B,ΔH (A to B) (kJ/mol),ΔG (A to B) (kJ/mol),B at equilibrium (%)
C=CC(OC=CCOC)C(=O)OC,C=CC(OC=CCOC)=C(O)OC,76.8,78.9,<1
CC(=O)ONCc1ccc(C(F)(F)F)cc1,C=C(O)ONCc1ccc(C(F)(F)F)cc1,108.0,110.9,<1
C#CC1CCC(c2ccco2)C1=O,C#CC1CCC(c2ccco2)=C1O,10.0,10.8,1
C#CC1CCC(c2ccco2)C1=O,C#CC1=C(O)C(c2ccco2)CC1,11.3,11.0,1
[N-]=[N+]=NC=CCC(=O)O,[N-]=[N+]=NC=CC=C(O)O,76.4,79.3,<1
[N-]=[N+]=NC=CCC(=O)O,[N-]=[NH+]N=CC=CC(=O)O,125.9,124.4,<1